**Interaction energies, calculated (gas phase, molecules kept rigid in the shapes that they have in contact, zero with the same shapes far apart, ±0.1 kcal/mol)**

[SiH3][C@@H]1CSCS1 and NC=O, S···H

{"distance_angstrom": 2.06, "energy_kcal_per_mol": -3.8}
{"distance_angstrom": 2.26, "energy_kcal_per_mol": -7.4}
{"distance_angstrom": 2.46, "energy_kcal_per_mol": -8.2}
{"distance_angstrom": 2.66, "energy_kcal_per_mol": -7.8}
{"distance_angstrom": 2.86, "energy_kcal_per_mol": -6.9}
{"distance_angstrom": 3.16, "energy_kcal_per_mol": -5.3}
{"distance_angstrom": 3.46, "energy_kcal_per_mol": -4.0}
{"distance_angstrom": 3.96, "energy_kcal_per_mol": -2.5}
{"distance_angstrom": 4.46, "energy_kcal_per_mol": -1.6}
{"distance_angstrom": 5.46, "energy_kcal_per_mol": -0.7}
{"distance_angstrom": 6.46, "energy_kcal_per_mol": -0.4}
{"distance_angstrom": 8.46, "energy_kcal_per_mol": -0.1}

CC#CN and Oc1ccccc1, N···H

{"distance_angstrom": 1.57, "energy_kcal_per_mol": -2.8}
{"distance_angstrom": 1.77, "energy_kcal_per_mol": -7.1}
{"distance_angstrom": 1.97, "energy_kcal_per_mol": -8.1}
{"distance_angstrom": 2.17, "energy_kcal_per_mol": -7.6}
{"distance_angstrom": 2.37, "energy_kcal_per_mol": -6.6}
{"distance_angstrom": 2.67, "energy_kcal_per_mol": -5.1}
{"distance_angstrom": 2.97, "energy_kcal_per_mol": -3.8}
{"distance_angstrom": 3.47, "energy_kcal_per_mol": -2.3}
{"distance_angstrom": 3.97, "energy_kcal_per_mol": -1.5}
{"distance_angstrom": 4.97, "energy_kcal_per_mol": -0.7}
{"distance_angstrom": 5.97, "energy_kcal_per_mol": -0.3}
{"distance_angstrom": 7.97, "energy_kcal_per_mol": -0.1}

CC[C@@H](O)Br and C=O, Br···C

{"distance_angstrom": 3.30, "energy_kcal_per_mol": -4.4}
{"distance_angstrom": 3.50, "energy_kcal_per_mol": -8.0}
{"distance_angstrom": 3.70, "energy_kcal_per_mol": -8.9}
{"distance_angstrom": 3.90, "energy_kcal_per_mol": -8.4}
{"distance_angstrom": 4.10, "energy_kcal_per_mol": -7.3}
{"distance_angstrom": 4.40, "energy_kcal_per_mol": -5.6}
{"distance_angstrom": 4.70, "energy_kcal_per_mol": -4.1}
{"distance_angstrom": 5.20, "energy_kcal_per_mol": -2.4}
{"distance_angstrom": 5.70, "energy_kcal_per_mol": -1.5}
{"distance_angstrom": 6.70, "energy_kcal_per_mol": -0.6}
{"distance_angstrom": 7.70, "energy_kcal_per_mol": -0.3}
{"distance_angstrom": 9.70, "energy_kcal_per_mol": -0.1}

O=C(O)CC=S and CCl, H···Cl

{"distance_angstrom": 1.88, "energy_kcal_per_mol": -1.9}
{"distance_angstrom": 2.08, "energy_kcal_per_mol": -5.8}
{"distance_angstrom": 2.28, "energy_kcal_per_mol": -6.7}
{"distance_angstrom": 2.48, "energy_kcal_per_mol": -6.2}
{"distance_angstrom": 2.68, "energy_kcal_per_mol": -5.4}
{"distance_angstrom": 2.98, "energy_kcal_per_mol": -4.0}
{"distance_angstrom": 3.28, "energy_kcal_per_mol": -3.0}
{"distance_angstrom": 3.78, "energy_kcal_per_mol": -1.8}
{"distance_angstrom": 4.28, "energy_kcal_per_mol": -1.1}
{"distance_angstrom": 5.28, "energy_kcal_per_mol": -0.5}
{"distance_angstrom": 6.28, "energy_kcal_per_mol": -0.3}
{"distance_angstrom": 8.28, "energy_kcal_per_mol": -0.1}

CF and [SiH4], F···Si

{"distance_angstrom": 2.72, "energy_kcal_per_mol": -0.6}
{"distance_angstrom": 2.92, "energy_kcal_per_mol": -1.4}
{"distance_angstrom": 3.12, "energy_kcal_per_mol": -1.6}
{"distance_angstrom": 3.32, "energy_kcal_per_mol": -1.5}
{"distance_angstrom": 3.52, "energy_kcal_per_mol": -1.3}
{"distance_angstrom": 3.82, "energy_kcal_per_mol": -0.9}
{"distance_angstrom": 4.12, "energy_kcal_per_mol": -0.7}
{"distance_angstrom": 4.62, "energy_kcal_per_mol": -0.4}
{"distance_angstrom": 5.12, "energy_kcal_per_mol": -0.2}
{"distance_angstrom": 6.12, "energy_kcal_per_mol": -0.1}
{"distance_angstrom": 7.12, "energy_kcal_per_mol": 0.0}
{"distance_angstrom": 9.12, "energy_kcal_per_mol": 0.0}

O=C(O)C[SiH3] and c1cc[nH]c1, O···H

{"distance_angstrom": 1.67, "energy_kcal_per_mol": -3.3}
{"distance_angstrom": 1.87, "energy_kcal_per_mol": -7.3}
{"distance_angstrom": 2.07, "energy_kcal_per_mol": -8.2}
{"distance_angstrom": 2.27, "energy_kcal_per_mol": -7.7}
{"distance_angstrom": 2.47, "energy_kcal_per_mol": -6.7}
{"distance_angstrom": 2.77, "energy_kcal_per_mol": -5.0}
{"distance_angstrom": 3.07, "energy_kcal_per_mol": -3.7}
{"distance_angstrom": 3.57, "energy_kcal_per_mol": -2.1}
{"distance_angstrom": 4.07, "energy_kcal_per_mol": -1.3}
{"distance_angstrom": 5.07, "energy_kcal_per_mol": -0.5}
{"distance_angstrom": 6.07, "energy_kcal_per_mol": -0.3}
{"distance_angstrom": 8.07, "energy_kcal_per_mol": -0.1}